# Computed conformers (gas phase, atoms numbered as in the SMILES, hydrogens last, machine-learned potential, ±0.4 kJ/mol)

## O=C[C@@H]1[C@H](CO[C@H]2CCC[C@@H]2/C=N\O)N[C@@]2(OC(F)(F)F)CC[C@H]12

conformer: shape | energy above the lowest (kJ/mol)
1: O1-C2-C3-C4 -88°; C3-C4-C5-O6 -67°; C4-C5-O6-C7 160°; C5-O6-C7-C8 70°; C10-C11-C12-N13 75° | 0.00
2: O1-C2-C3-C4 174°; C3-C4-C5-O6 178°; C4-C5-O6-C7 167°; C5-O6-C7-C8 84°; C10-C11-C12-N13 178° | 4.03
3: O1-C2-C3-C4 -91°; C3-C4-C5-O6 -177°; C4-C5-O6-C7 -82°; C5-O6-C7-C8 167°; C10-C11-C12-N13 164° | 5.98
4: O1-C2-C3-C4 178°; C3-C4-C5-O6 58°; C4-C5-O6-C7 178°; C5-O6-C7-C8 70°; C10-C11-C12-N13 69° | 10.42
5: O1-C2-C3-C4 135°; C3-C4-C5-O6 68°; C4-C5-O6-C7 173°; C5-O6-C7-C8 -69°; C10-C11-C12-N13 138° | 10.96

## CC(C)(C)c1cccc(S(=O)(=O)NCBr)c1

1: C1-C2-C5-C6 58°; C8-C9-S10-O11 -161°; C9-S10-N13-C14 78°; S10-N13-C14-Br15 -87° | 0.00
2: C1-C2-C5-C6 121°; C8-C9-S10-O11 32°; C9-S10-N13-C14 -74°; S10-N13-C14-Br15 86° | 0.08
3: C1-C2-C5-C6 1°; C8-C9-S10-O11 -11°; C9-S10-N13-C14 -70°; S10-N13-C14-Br15 86° | 2.01
4: C1-C2-C5-C6 60°; C8-C9-S10-O11 -156°; C9-S10-N13-C14 -64°; S10-N13-C14-Br15 -154° | 16.71
5: C1-C2-C5-C6 2°; C8-C9-S10-O11 23°; C9-S10-N13-C14 65°; S10-N13-C14-Br15 152° | 16.81